Conformers (computed, isolated molecules, atoms numbered as in the SMILES, hydrogens last, machine-learned potential, ±0.4 kJ/mol)

CN(C)[C@H]1CC[C@@H]1C#N:

conformer	shape	relative energy (kJ/mol)
1	C1-N2-C4-C5 -172°	0.00
2	C1-N2-C4-C5 -59°	5.84
3	C1-N2-C4-C5 83°	10.30

CN(C)N1CCN(C(=O)O)CC1:

conformer	shape	relative energy (kJ/mol)
1	C1-N2-N4-C5 -82°; C6-N7-C8-O9 -6°; N7-C8-O10-H23 179°	0.00
2	C1-N2-N4-C5 81°; C6-N7-C8-O9 -174°; N7-C8-O10-H23 178°	16.23
3	C1-N2-N4-C5 179°; C6-N7-C8-O9 -171°; N7-C8-O10-H23 178°	22.11
4	C1-N2-N4-C5 -152°; C6-N7-C8-O9 179°; N7-C8-O10-H23 -179°	24.82
5	C1-N2-N4-C5 44°; C6-N7-C8-O9 179°; N7-C8-O10-H23 179°	24.87